Calculated bond dissociation enthalpies of CC(=O)Oc1cnc(CN)nc1 (isolated molecules, 298.15 K, ±0.5 kcal/mol):

| bond | radicals formed | bond dissociation enthalpy (kcal/mol) |
| --- | --- | --- |
| C-H | CC(=O)Oc1[c]nc(CN)nc1 + [H] (hydrogen atom) | 106.8 |
| N-H | CC(=O)Oc1cnc(C[NH])nc1 + [H] (hydrogen atom) | 100.1 |
| C-O | CC([O])=O + NCc1nc[c]cn1 | 99.9 |
| C-H | [CH2]C(=O)Oc1cnc(CN)nc1 + [H] (hydrogen atom) | 98.5 |
| C-C | CC(=O)Oc1cn[c]nc1 + [CH2]N | 95.6 |
| C-C | [CH3] (methyl radical) + NCc1ncc(O[C]=O)cn1 | 95.5 |
| C-O | C[C]=O (acetyl radical) + NCc1ncc([O])cn1 | 77.1 |
| C-H | CC(=O)Oc1cnc([CH]N)nc1 + [H] (hydrogen atom) | 76.4 |
| C-N | [CH2]c1ncc(OC(C)=O)cn1 + [NH2] (amino radical) | 76.0 |